## Conformers (computed, gas phase, atoms numbered as in the SMILES, hydrogens last, from a machine-learned potential, ±0.004 eV)

### c1ccc(OCSSCc2ccco2)cc1

conformer	shape	energy above the lowest (eV)
1	C3-C4-O5-C6 8°; C4-O5-C6-S7 -82°; O5-C6-S7-S8 -160°; C6-S7-S8-C9 -90°; S7-S8-C9-C10 56°	0.000
2	C3-C4-O5-C6 -176°; C4-O5-C6-S7 174°; O5-C6-S7-S8 -75°; C6-S7-S8-C9 -88°; S7-S8-C9-C10 60°	0.014
3	C3-C4-O5-C6 175°; C4-O5-C6-S7 -71°; O5-C6-S7-S8 -65°; C6-S7-S8-C9 87°; S7-S8-C9-C10 -180°	0.016
4	C3-C4-O5-C6 3°; C4-O5-C6-S7 -79°; O5-C6-S7-S8 163°; C6-S7-S8-C9 89°; S7-S8-C9-C10 -56°	0.021
5	C3-C4-O5-C6 1°; C4-O5-C6-S7 176°; O5-C6-S7-S8 -133°; C6-S7-S8-C9 86°; S7-S8-C9-C10 -65°	0.054

### c1csc(CSSCC2CC2)c1

conformer	shape	energy above the lowest (eV)
1	S3-C4-C5-S6 72°; C4-C5-S6-S7 61°; C5-S6-S7-C8 -90°; S6-S7-C8-C9 -69°; S7-C8-C9-C10 91°	0.000
2	S3-C4-C5-S6 71°; C4-C5-S6-S7 59°; C5-S6-S7-C8 -90°; S6-S7-C8-C9 -62°; S7-C8-C9-C10 -151°	0.010
3	S3-C4-C5-S6 102°; C4-C5-S6-S7 -61°; C5-S6-S7-C8 89°; S6-S7-C8-C9 175°; S7-C8-C9-C10 78°	0.016
4	S3-C4-C5-S6 70°; C4-C5-S6-S7 69°; C5-S6-S7-C8 -103°; S6-S7-C8-C9 84°; S7-C8-C9-C10 80°	0.041
5	S3-C4-C5-S6 -99°; C4-C5-S6-S7 60°; C5-S6-S7-C8 -90°; S6-S7-C8-C9 175°; S7-C8-C9-C10 78°	0.042

### c1csc(CSSC[C@H]2CO2)c1

conformer	shape	energy above the lowest (eV)
1	S3-C4-C5-S6 -101°; C4-C5-S6-S7 64°; C5-S6-S7-C8 -90°; S6-S7-C8-C9 -62°; S7-C8-C9-C10 100°	0.000
2	S3-C4-C5-S6 -71°; C4-C5-S6-S7 -59°; C5-S6-S7-C8 89°; S6-S7-C8-C9 66°; S7-C8-C9-C10 91°	0.006
3	S3-C4-C5-S6 -61°; C4-C5-S6-S7 -43°; C5-S6-S7-C8 -83°; S6-S7-C8-C9 88°; S7-C8-C9-C10 -151°	0.014
4	S3-C4-C5-S6 73°; C4-C5-S6-S7 59°; C5-S6-S7-C8 -89°; S6-S7-C8-C9 -65°; S7-C8-C9-C10 -147°	0.016
5	S3-C4-C5-S6 -73°; C4-C5-S6-S7 -57°; C5-S6-S7-C8 90°; S6-S7-C8-C9 177°; S7-C8-C9-C10 90°	0.033

### c1csc(CSSCc2cccs2)c1

conformer	shape	energy above the lowest (eV)
1	S3-C4-C5-S6 -77°; C4-C5-S6-S7 -57°; C5-S6-S7-C8 91°; S6-S7-C8-C9 -175°; S7-C8-C9-C10 -87°	0.000
2	S3-C4-C5-S6 -78°; C4-C5-S6-S7 -62°; C5-S6-S7-C8 -90°; S6-S7-C8-C9 59°; S7-C8-C9-C10 -100°	0.003
3	S3-C4-C5-S6 103°; C4-C5-S6-S7 -63°; C5-S6-S7-C8 89°; S6-S7-C8-C9 50°; S7-C8-C9-C10 -122°	0.030
4	S3-C4-C5-S6 98°; C4-C5-S6-S7 -60°; C5-S6-S7-C8 90°; S6-S7-C8-C9 -178°; S7-C8-C9-C10 -86°	0.033
5	S3-C4-C5-S6 -91°; C4-C5-S6-S7 178°; C5-S6-S7-C8 89°; S6-S7-C8-C9 -61°; S7-C8-C9-C10 -75°	0.051

### CC(C)C[N+](=O)[O-]

conformer	shape	energy above the lowest (eV)
1	C1-C2-C4-N5 178°; C2-C4-N5-O6 -65°	0.000
2	C1-C2-C4-N5 63°; C2-C4-N5-O6 -89°	0.035

16
CC(C)C[N+](=O)[O-] conformer 1, 0.000 eV
C 0.908 1.058 -1.149
C 0.302 0.406 0.087
C -1.107 0.920 0.350
C 0.309 -1.103 -0.112
N -0.234 -1.792 1.095
O 0.404 -1.678 2.131
O -1.286 -2.402 0.980
H 0.931 2.140 -1.033
H 1.927 0.714 -1.324
H 0.315 0.830 -2.036
H 0.930 0.624 0.952
H -1.540 0.477 1.246
H -1.763 0.692 -0.491
H -1.094 2.001 0.484
H 1.321 -1.480 -0.240
H -0.324 -1.407 -0.940

16
CC(C)C[N+](=O)[O-] conformer 2, 0.035 eV
C -0.800 1.198 0.659
C 0.423 0.311 0.459
C 1.178 0.683 -0.811
C 0.073 -1.176 0.510
N -0.852 -1.546 -0.600
O -2.052 -1.453 -0.389
O -0.349 -1.884 -1.662
H -1.333 0.945 1.574
H -0.494 2.242 0.717
H -1.497 1.097 -0.172
H 1.093 0.452 1.311
H 2.055 0.054 -0.955
H 1.504 1.721 -0.757
H 0.544 0.575 -1.690
H -0.450 -1.425 1.428
H 0.957 -1.792 0.378

### Nc1ccc(C[N+](=O)[O-])cc1

conformer	shape	energy above the lowest (eV)
1	H12-N1-C2-C3 158°; C4-C5-C6-N7 -88°; C5-C6-N7-O8 -89°	0.000
2	H12-N1-C2-C3 158°; C4-C5-C6-N7 91°; C5-C6-N7-O8 -90°	0.007

19
Nc1ccc(C[N+](=O)[O-])cc1 conformer 1, 0.000 eV
N -2.256 0.789 -2.381
C -1.275 0.504 -1.437
C -0.453 -0.617 -1.584
C 0.564 -0.865 -0.676
C 0.790 -0.002 0.395
C 1.868 -0.291 1.391
N 1.318 -1.154 2.495
O 0.823 -0.585 3.455
O 1.372 -2.363 2.338
C -0.031 1.113 0.542
C -1.050 1.368 -0.362
H -3.007 1.368 -2.047
H -2.597 -0.009 -2.890
H -0.612 -1.291 -2.415
H 1.186 -1.742 -0.796
H 2.685 -0.859 0.958
H 2.227 0.610 1.878
H 0.124 1.785 1.375
H -1.676 2.242 -0.240

19
Nc1ccc(C[N+](=O)[O-])cc1 conformer 2, 0.007 eV
N -2.175 -2.361 0.989
C -1.262 -1.352 0.702
C 0.109 -1.622 0.673
C 1.012 -0.628 0.328
C 0.573 0.655 0.008
C 1.548 1.714 -0.401
N 1.706 1.700 -1.898
O 2.578 0.982 -2.361
O 0.928 2.380 -2.547
C -0.794 0.921 0.034
C -1.703 -0.067 0.376
H -3.065 -2.042 1.333
H -1.810 -3.121 1.538
H 0.464 -2.614 0.916
H 2.070 -0.853 0.302
H 2.540 1.534 -0.001
H 1.197 2.711 -0.156
H -1.151 1.910 -0.222
H -2.763 0.154 0.389